Calculated geometry (gas phase, Å, at the energy minimum)

**C=C[C@@H](C[C@@H](C=C)C(C)C)OC(F)(F)F, C11H17F3O**

Rotational constants (GHz): 0.825, 0.361, 0.311

32
C=C[C@@H](C[C@@H](C=C)C(C)C)OC(F)(F)F C11H17F3O
C 2.1218 -3.3143 0.6248
C 1.1216 -2.8657 -0.1285
C 0.2706 -1.6990 0.2538
C 0.4233 -0.5354 -0.7085
C -0.2883 0.7367 -0.2370
C 0.4303 1.3204 0.9439
C -0.1161 1.5127 2.1441
C -0.4510 1.7437 -1.3938
C -1.3395 2.9102 -0.9818
C 0.8779 2.2543 -1.9417
O -1.1333 -2.0840 0.1875
C -1.6885 -2.4767 1.3348
F -1.0330 -3.4825 1.9228
F -1.7493 -1.4877 2.2405
F -2.9252 -2.8753 1.0856
H 2.7456 -4.1351 0.3043
H 2.3385 -2.8692 1.5869
H 0.8982 -3.3206 -1.0868
H 0.4977 -1.3763 1.2711
H 0.0333 -0.8464 -1.6815
H 1.4916 -0.3482 -0.8318
H -1.2959 0.4585 0.0844
H 1.4728 1.5853 0.7938
H 0.4522 1.9339 2.9613
H -1.1482 1.2504 2.3369
H -0.9590 1.1992 -2.1963
H -2.3051 2.5594 -0.6165
H -0.8715 3.4910 -0.1866
H -1.5169 3.5749 -1.8273
H 1.5257 1.4432 -2.2730
H 0.7051 2.9086 -2.7957
H 1.4145 2.8340 -1.1898

**Cc1ccncc1C#CNc1nc(F)c(CCO)c(Br)n1, C14H12BrFN4O**

Rotational constants (GHz): 0.463, 0.106, 0.090

33
Cc1ccncc1C#CNc1nc(F)c(CCO)c(Br)n1 C14H12BrFN4O
C -4.5360 1.3045 -1.6047
C -3.6245 2.4860 -1.4892
C -4.0926 3.7919 -1.5637
C -3.2052 4.8537 -1.4439
N -1.8915 4.7013 -1.2566
C -1.4360 3.4530 -1.1880
C -2.2458 2.3164 -1.2959
C -1.6630 1.0189 -1.2009
C -1.1513 -0.0707 -1.1096
N -0.5736 -1.2802 -1.0077
C 0.6210 -1.5066 -0.3708
N 1.0278 -2.7814 -0.3703
C 2.1610 -2.9859 0.2441
F 2.5874 -4.2435 0.2506
C 2.9526 -2.0209 0.8677
C 4.2155 -2.3680 1.5921
C 3.9622 -2.6463 3.0715
O 2.9996 -3.6648 3.2717
C 2.3866 -0.7547 0.7782
Br 3.2636 0.7171 1.5699
N 1.2460 -0.4695 0.1716
H -5.5681 1.6204 -1.7368
H -4.2507 0.6801 -2.4513
H -4.4692 0.6830 -0.7116
H -5.1466 3.9841 -1.7113
H -3.5628 5.8735 -1.5013
H -0.3715 3.3295 -1.0359
H -1.0236 -2.0896 -1.3994
H 4.9316 -1.5518 1.5014
H 4.6622 -3.2490 1.1301
H 3.5554 -1.7579 3.5510
H 4.9080 -2.8932 3.5606
H 3.3314 -4.4792 2.8882